**Geometry (calculated, gas phase, Å, at the energy minimum)**

22
C9H11NO
C -2.04 1.28 -0.46
H 2.45 -1.70 1.42
H 0.20 0.95 1.15
H -2.25 0.07 1.25
O -1.32 2.25 -0.56
C 0.66 -0.95 0.44
C -3.40 1.22 -1.11
H -3.66 2.19 -1.52
C 2.86 0.38 0.82
H 3.63 0.47 1.56
C 2.12 -0.92 0.75
C -1.64 0.05 0.34
H 2.31 1.29 0.61
H 4.02 -1.09 -0.39
N -0.20 -3.13 -0.68
H -4.15 0.91 -0.39
H -1.93 -0.85 -0.20
H -3.39 0.47 -1.90
C 3.09 -0.55 -0.34
C -0.19 0.06 0.69
H 2.66 -0.27 -1.29
C 0.18 -2.15 -0.18
SMILES: CC(=O)C/C=C(\C#N)C1CC1